Computed vibrations (gas phase, harmonic)

**CCc1ccncc1Cl, C7H8ClN**

Vibrational wavenumbers, cm⁻¹: 78, 120, 184, 212, 269, 323, 370, 441, 463, 540, 596, 722, 759, 794, 815, 849, 942, 991, 991, 1045, 1090, 1092, 1118, 1198, 1246, 1256, 1287, 1332, 1363, 1414, 1433, 1496, 1506, 1511, 1519, 1595, 1634, 3044, 3059, 3102, 3125, 3130, 3176, 3185, 3194
Zero-point energy: 357 kJ/mol
Entropy at 298.15 K (vibrations below 60 cm^-1 counted as 60): 377.0 J/(mol K)
Rotational constants (GHz): 1.849, 1.336, 0.830

**CCc1ccncc1N(C)C, C9H14N2**

Vibrational wavenumbers, cm⁻¹: 62, 77, 113, 141, 192, 229, 268, 288, 298, 322, 347, 387, 476, 500, 552, 586, 616, 742, 781, 795, 823, 851, 938, 968, 986, 992, 1056, 1074, 1092, 1097, 1122, 1174, 1181, 1196, 1234, 1246, 1258, 1289, 1340, 1352, 1361, 1405, 1441, 1447, 1471, 1488, 1494, 1502, 1503, 1510, 1517, 1530, 1536, 1608, 1637, 2967, 2968, 3041, 3057, 3078, 3080, 3106, 3122, 3132, 3132, 3138, 3168, 3182, 3187
Zero-point energy: 573 kJ/mol
Entropy at 298.15 K (vibrations below 60 cm^-1 counted as 60): 429.4 J/(mol K)
Rotational constants (GHz): 1.341, 1.091, 0.718

**CCc1ccncc1O, C7H9NO**

Vibrational wavenumbers, cm⁻¹: 73, 126, 209, 221, 306, 334, 351, 424, 475, 537, 598, 613, 755, 769, 795, 845, 859, 912, 977, 991, 1056, 1094, 1100, 1163, 1223, 1243, 1265, 1304, 1311, 1359, 1368, 1412, 1454, 1494, 1507, 1515, 1539, 1625, 1656, 3044, 3054, 3098, 3122, 3132, 3134, 3176, 3192, 3835
Zero-point energy: 393 kJ/mol
Entropy at 298.15 K (vibrations below 60 cm^-1 counted as 60): 372.1 J/(mol K)
Rotational constants (GHz): 2.786, 1.439, 1.027

**CCc1ccncc1[N+](=O)[O-], C7H8N2O2**

Vibrational wavenumbers, cm⁻¹: 54, 111, 115, 170, 215, 251, 299, 353, 382, 425, 524, 560, 597, 707, 732, 784, 799, 801, 859, 872, 959, 992, 1006, 1052, 1092, 1103, 1148, 1205, 1245, 1257, 1300, 1340, 1359, 1393, 1412, 1441, 1497, 1506, 1515, 1524, 1584, 1604, 1654, 3047, 3059, 3116, 3132, 3145, 3180, 3197, 3205
Zero-point energy: 388 kJ/mol
Entropy at 298.15 K (vibrations below 60 cm^-1 counted as 60): 403.6 J/(mol K)
Rotational constants (GHz): 1.401, 1.212, 0.693

**CCc1cnccc1C(=O)O, C8H9NO2**

Vibrational wavenumbers, cm⁻¹: 37, 112, 115, 164, 213, 240, 300, 349, 393, 429, 508, 536, 605, 610, 648, 732, 751, 795, 812, 831, 868, 952, 988, 999, 1075, 1082, 1094, 1114, 1203, 1222, 1229, 1260, 1295, 1341, 1365, 1385, 1410, 1440, 1494, 1505, 1514, 1525, 1607, 1634, 1799, 3042, 3054, 3112, 3130, 3139, 3157, 3185, 3228, 3777
Zero-point energy: 421 kJ/mol
Entropy at 298.15 K (vibrations below 60 cm^-1 counted as 60): 407.2 J/(mol K)
Rotational constants (GHz): 1.408, 1.149, 0.667